A distorted molecule: calculated positions (Å) and forces (eV/Å, ±0.009); atoms in the order of the SMILES, hydrogens last

O=C(/C=C(/O)[C@@H]1CO1)Cc1ccco1

Energy above the relaxed shape: 1.916 eV

atom,x (Å),y (Å),z (Å),Fx (eV/Å),Fy (eV/Å),Fz (eV/Å)
O1,-0.857,2.016,-0.275,1.234,-1.011,-0.275
C2,-0.377,0.930,-0.630,-4.932,0.741,-1.441
C3,0.763,0.296,-0.172,0.143,-3.887,-3.315
C4,1.465,0.722,0.780,2.641,4.929,5.703
O5,2.587,0.178,1.228,0.713,-0.395,0.399
C6,1.141,2.033,1.563,0.755,-1.159,-0.384
C7,2.069,3.151,1.552,4.056,-3.101,-2.413
O8,2.129,2.218,2.601,-0.919,-0.235,1.504
C9,-1.274,0.062,-1.682,1.278,4.214,0.406
C10,-1.499,-1.259,-1.282,-0.886,-2.174,0.977
C11,-1.193,-2.458,-1.784,2.461,-1.229,-3.178
C12,-1.751,-3.457,-0.917,2.445,-3.345,-2.216
C13,-2.284,-2.799,0.058,0.405,2.887,-1.594
O14,-2.230,-1.464,-0.140,0.198,0.918,0.218
H15,1.174,-0.651,-0.554,-0.879,0.361,-0.451
H16,2.920,0.705,2.008,-0.721,-0.346,-0.917
H17,0.142,2.291,1.849,-0.348,-0.389,-0.001
H18,3.076,3.006,0.986,-2.151,0.846,0.337
H19,1.762,4.086,1.772,-0.906,2.851,0.686
H20,-2.207,0.635,-1.829,0.461,-0.177,0.149
H21,-0.665,0.171,-2.572,-0.142,-0.516,-0.491
H22,-0.494,-2.596,-2.729,-1.817,0.150,2.168
H23,-1.589,-4.575,-0.926,-0.366,1.641,-0.267
H24,-2.801,-3.059,0.834,-2.722,-1.576,4.396